Computed positions (Å) and forces (meV/Å, ±9), distorted molecules. Atoms in the order of the SMILES, hydrogens last

O=C(O)C[C@H]1COC(=O)[C@H]1[C@H]1CO1:

Energy above the relaxed shape: 332 meV

O1: at (-2.064, 1.718, 0.758); force (-939, -269, 201)
C2: at (-1.003, 2.243, 0.602); force (968, -1312, -1049)
O3: at (-0.648, 3.375, 1.167); force (1325, 729, -171)
C4: at (0.128, 1.653, -0.250); force (-914, 1372, -532)
C5: at (-0.279, 0.422, -0.998); force (-645, -1314, -337)
C6: at (0.827, -0.132, -1.933); force (-1138, 387, -152)
O7: at (0.542, -1.535, -2.112); force (33, 290, 91)
C8: at (-0.215, -2.003, -1.095); force (-198, 1378, 720)
O9: at (-0.528, -3.141, -0.967); force (-14, -773, -176)
C10: at (-0.630, -0.842, -0.139); force (2163, 302, -1316)
C11: at (0.126, -0.872, 1.147); force (-757, -603, 1441)
C12: at (0.830, -2.079, 1.705); force (-1072, -181, -737)
O13: at (1.490, -1.006, 1.076); force (2381, 269, -615)
H14: at (-1.348, 3.657, 1.731); force (-995, 385, 696)
H15: at (0.957, 1.488, 0.399); force (776, -148, 458)
H16: at (0.417, 2.452, -0.964); force (12, -396, 388)
H17: at (-1.180, 0.617, -1.592); force (237, 146, 54)
H18: at (1.762, -0.014, -1.430); force (842, -107, 77)
H19: at (0.834, 0.353, -2.928); force (44, -390, 601)
H20: at (-1.647, -0.906, 0.064); force (-1802, -141, 263)
H21: at (-0.157, -0.130, 1.900); force (-336, -166, -299)
H22: at (0.785, -3.005, 1.125); force (56, 361, 208)
H23: at (0.996, -2.186, 2.763); force (-28, 181, 184)

C=C[C@H](S/C=C\C#N)C(F)(F)F:

Energy above the relaxed shape: 836 meV

C1: at (-0.421, 1.381, -1.996); force (-58, -10, 11)
C2: at (0.586, 1.216, -1.142); force (53, -12, -29)
C3: at (0.508, 1.198, 0.354); force (-131, 673, -247)
S4: at (1.042, -0.403, 1.043); force (-83, 37, 44)
C5: at (0.051, -1.506, 0.140); force (-36, -29, -23)
C6: at (0.094, -2.837, 0.309); force (11, -5, 15)
C7: at (0.964, -3.456, 1.255); force (-47, 28, -47)
N8: at (1.679, -3.949, 2.022); force (40, -22, 46)
C9: at (-0.815, 1.650, 0.953); force (-1052, 1979, -330)
F10: at (-1.827, 0.834, 0.638); force (414, 1073, 4)
F11: at (-1.200, 3.119, 0.432); force (1106, -4346, 1573)
F12: at (-0.744, 1.709, 2.281); force (-241, 582, -1033)
H13: at (-1.439, 1.546, -1.678); force (12, 30, 8)
H14: at (-0.231, 1.366, -3.059); force (11, 1, -1)
H15: at (1.588, 1.051, -1.521); force (-12, -3, 24)
H16: at (1.253, 1.885, 0.760); force (-2, 8, -9)
H17: at (-0.615, -1.078, -0.595); force (16, 11, -5)
H18: at (-0.538, -3.481, -0.283); force (1, 7, 2)